Reaction energies (computed, isolated molecules, 298.15 K, machine-learned potential, ±0.03 eV)

reaction	type	ΔH (eV)
C=Cn1nnc(NO)n1 + hydrogen chloride, Cl -> CC(Cl)n1nnc(NO)n1	addition of hydrogen chloride to the C=C bond	-0.584
C=Cn1nnc(NO)n1 + bromine, BrBr -> ONc1nnn(C(Br)CBr)n1	addition of bromine to the C=C bond	-1.004
C=Cn1nnnc1C + hydrogen bromide, Br -> Cc1nnnn1CCBr	addition of hydrogen bromide to the C=C bond	-0.707
C=Cn1nnnc1C + hydrogen chloride, Cl -> Cc1nnnn1C(C)Cl	addition of hydrogen chloride to the C=C bond	-0.637
C=Cn1nnnc1F + bromine, BrBr -> Fc1nnnn1C(Br)CBr	addition of bromine to the C=C bond	-1.029
C=Cn1nnnc1F + hydrogen chloride, Cl -> CC(Cl)n1nnnc1F	addition of hydrogen chloride to the C=C bond	-0.605
CC(=O)C1(CO)CN1 + methane, C -> CC(=O)C1(C)CN1 + methanol, CO	exchange of groups with methane	0.313
CC(=O)C1(CO)CN1 + chlorine, ClCl -> CC(=O)C1(CO)NC1Cl + hydrogen chloride, Cl	chlorination of a saturated carbon	-1.235
CC(=O)C1(NC=O)CC1 + methane, C -> ethane, CC + O=CNC1(C=O)CC1	exchange of groups with methane	0.396
CC(=O)C1(O)CCON1 + chlorine, ClCl -> CC(=O)C1(O)NOCC1Cl + hydrogen chloride, Cl	chlorination of a saturated carbon	-1.113
CC(=O)C1(O)CCON1 + hydrogen cyanide, C#N -> CC(O)(C#N)C1(O)CCON1	addition of hydrogen cyanide to the carbonyl group	-0.481
CC(=O)C1(O)SCC1O + hydroxylamine, NO -> CC(=NO)C1(O)SCC1O + water, O	oxime formation	-0.452
CC(=O)C1(O)SCC1O + methylamine, CN -> CN=C(C)C1(O)SCC1O + water, O	imine formation with methylamine	-0.138